Reaction enthalpies from bond strengths (computed, gas phase, 298.15 K, bond dissociation enthalpies in kJ/mol, machine-learned potential, ±1.9 kJ/mol):

O=[N+]([O-])CSCCO + hydrogen sulfide, S → O=[N+]([O-])CS + OCCS; broken C-S in O=[N+]([O-])CSCCO 303.0, S-H in hydrogen sulfide, S 380.5; formed C-S in O=[N+]([O-])CS 301.7, S-H in OCCS 365.2; ΔH 683.5 - 666.9 = 16.6 kJ/mol

O=[N+]([O-])CSCS + chlorine, ClCl → O=[N+]([O-])CSC(S)Cl + hydrogen chloride, Cl; broken C-H in O=[N+]([O-])CSCS 384.5, Cl-Cl in chlorine, ClCl 242.0; formed C-Cl in O=[N+]([O-])CSC(S)Cl 301.6, H-Cl in hydrogen chloride, Cl 431.1; ΔH 626.5 - 732.7 = -106.2 kJ/mol

OCCSCF + water, O → OCO + CSCF; broken C-C in OCCSCF 345.9, O-H in water, O 496.4; formed C-O in OCO 412.8, C-H in CSCF 399.2; ΔH 842.3 - 812.0 = 30.3 kJ/mol

OCSCC1CC1 + methane, C → ethylcyclopropane, CCC1CC1 + OCS; broken C-S in OCSCC1CC1 302.7, C-H in methane, C 438.0; formed C-C in ethylcyclopropane, CCC1CC1 362.8, S-H in OCS 365.5; ΔH 740.7 - 728.3 = 12.4 kJ/mol

OCSCF + hydrogen sulfide, S → FCS + OCS; broken C-S in OCSCF 316.8, S-H in hydrogen sulfide, S 380.5; formed C-S in FCS 317.3, S-H in OCS 365.5; ΔH 697.3 - 682.8 = 14.5 kJ/mol

OCSCS + methane, C → COCSCS + hydrogen, [H][H]; broken O-H in OCSCS 434.6, C-H in methane, C 438.0; formed O-C in COCSCS 345.7, H-H in hydrogen, [H][H] 435.4; ΔH 872.6 - 781.1 = 91.5 kJ/mol